Tautomeric equilibria (calculated, gas phase, 298.15 K, ±0.7 kcal/mol)

tautomer A: tautomer B; ΔH (A to B) (kcal/mol); ΔG (A to B) (kcal/mol)
O=C1CCC(C(=O)O)CC1S: O=C(O)C1CCC(O)=C(S)C1; 3.9; 4.0
O=C1CCC(C(=O)O)CC1S: O=C1CCC(=C(O)O)CC1S; 23.9; 23.8
O=C1CCC(C(=O)O)CC1S: O=C(O)C1CC=C(O)C(S)C1; 7.7; 8.3
O=C1CCC(C(=O)O)CC1S: OC(O)=C1CCC(O)=C(S)C1; 29.1; 28.6
NC(=O)c1cc2ccc([N+](=O)[O-])cc2o1: N=C(O)c1cc2ccc([N+](=O)[O-])cc2o1; 11.8; 12.3
C=CC(CC(C)=O)C(=O)NCC(C)(C)C: C=CC(C=C(C)O)C(O)=NCC(C)(C)C; 23.9; 24.6
C=CC(CC(C)=O)C(=O)NCC(C)(C)C: C=CC(C=C(C)O)=C(O)NCC(C)(C)C; 28.7; 29.1
C=CC(CC(C)=O)C(=O)NCC(C)(C)C: C=CC(CC(=C)O)C(O)=NCC(C)(C)C; 25.1; 26.2
C=CC(CC(C)=O)C(=O)NCC(C)(C)C: C=CC(CC(C)=O)C(O)=NCC(C)(C)C; 14.7; 14.3
C=Cc1ccc(C(=O)c2nc3c(o2)CC3)[nH]1: C=CC1=NC(C(O)=c2nc3c(o2)=CC3)=CC1; 37.4; 37.7
C=Cc1ccc(C(=O)c2nc3c(o2)CC3)[nH]1: C=Cc1ccc(C(O)=c2nc3c(o2)=CC3)[nH]1; 22.4; 22.5
C=Cc1ccc(C(=O)c2nc3c(o2)CC3)[nH]1: CC=C1C=CC(C(=O)c2nc3c(o2)CC3)=N1; 18.3; 17.8
C=Cc1ccc(C(=O)c2nc3c(o2)CC3)[nH]1: C=CC1=NC(=C(O)c2nc3c(o2)CC3)C=C1; 14.8; 15.0